# Tautomeric equilibria, computed (isolated molecules, 298.15 K, from a machine-learned potential, ±2 kJ/mol)

tautomer A: tautomer B | ΔH (A to B) (kJ/mol) | ΔG (A to B) (kJ/mol) | B at equilibrium (%)
- CC(=O)OCC(=O)Nc1cccc(N(C)C)c1: CC(=O)OC=C(O)Nc1cccc(N(C)C)c1 | 105.2 | 105.1 | <1
- CC(=O)OCC(=O)Nc1cccc(N(C)C)c1: C=C(O)OCC(=O)Nc1cccc(N(C)C)c1 | 108.6 | 110.9 | <1
- CC(=O)OCC(=O)Nc1cccc(N(C)C)c1: C=C(O)OCC(O)=Nc1cccc(N(C)C)c1 | 156.8 | 162.8 | <1
- CC(=O)OCC(=O)Nc1cccc(N(C)C)c1: CC(=O)OCC(O)=Nc1cccc(N(C)C)c1 | 51.3 | 53.6 | <1
- CC(=O)Oc1ccc(C#N)cn1: C=C(O)Oc1ccc(C#N)cn1 | 86.9 | 91.1 | <1
- Oc1ccc2cccc(Cc3ccccc3)c2c1: O=C1C=Cc2cccc(Cc3ccccc3)c2C1 | 36.2 | 33.4 | <1
- c1ccc(Cc2cccnc2)nc1: C1=CNC(=Cc2cccnc2)C=C1 | 73.0 | 72.8 | <1
- Cc1ccc(C(C)C)nc1: CC1=CNC(=C(C)C)C=C1 | 96.7 | 94.5 | <1
- CCc1ccc(C(C)=O)[nH]1: C=C(O)C1C=CC(=CC)N1 | 151.4 | 154.2 | <1
- CCc1ccc(C(C)=O)[nH]1: C=C(O)C1C=CC(CC)=N1 | 129.8 | 133.9 | <1
- CCc1ccc(C(C)=O)[nH]1: CC=c1ccc(=C(C)O)[nH]1 | 120.5 | 122.5 | <1
- CCc1ccc(C(C)=O)[nH]1: C=C(O)C1=CCC(CC)=N1 | 115.4 | 118.6 | <1
- Nc1ccncc1CO: N=c1cc[nH]cc1CO | 54.5 | 54.9 | <1
- CC(=O)NCOC(=O)Cc1ccc(F)cc1: C=C(O)NCOC(O)=Cc1ccc(F)cc1 | 202.3 | 202.3 | <1
- CC(=O)NCOC(=O)Cc1ccc(F)cc1: C=C(O)NCOC(=O)Cc1ccc(F)cc1 | 105.7 | 106.6 | <1
- CC(=O)NCOC(=O)Cc1ccc(F)cc1: CC(O)=NCOC(O)=Cc1ccc(F)cc1 | 155.9 | 154.5 | <1
- CC(=O)NCOC(=O)Cc1ccc(F)cc1: CC(O)=NCOC(=O)Cc1ccc(F)cc1 | 59.7 | 63.0 | <1
- CC(=O)Oc1ccc2cc(F)oc2c1: C=C(O)Oc1ccc2cc(F)oc2c1 | 101.5 | 103.5 | <1
- NCC1CCN(c2ccccc2)C(=O)C1: NCC1C=C(O)N(c2ccccc2)CC1 | 93.4 | 92.4 | <1
- CC(=O)C1CC(C(F)(F)F)CO1: C=C(O)C1CC(C(F)(F)F)CO1 | 42.7 | 46.4 | <1
- CC(=O)C1CC(C(F)(F)F)CO1: CC(O)=C1CC(C(F)(F)F)CO1 | 28.7 | 28.9 | <1
- CC(=O)Oc1ccnc(N(C)C)n1: C=C(O)Oc1ccnc(N(C)C)n1 | 82.6 | 87.2 | <1